Geometry, calculated (isolated molecules, Å, at the energy minimum)

16
C7H6N2S
C -0.42 4.00 -1.31
S 0.50 -2.33 1.65
H 0.46 2.32 1.74
H -0.56 4.96 -1.75
H -0.89 -3.33 -0.04
C -0.27 2.91 -0.81
C -0.08 1.62 -0.23
H 0.82 -3.33 -0.51
C 0.26 -0.79 0.86
C 0.30 1.46 1.10
N -0.10 -0.76 -0.43
H -0.56 0.49 -2.00
C -0.27 0.45 -0.96
H 0.24 -4.46 0.73
N 0.47 0.27 1.66
C 0.13 -3.47 0.31
SMILES: C#Cc1cnc(SC)nc1

35
C10H13F2N7O3
F -0.34 3.81 1.60
C 2.89 -3.17 -0.07
H -2.71 2.10 -1.13
H -3.59 1.60 0.20
N 2.30 -0.88 0.57
H 2.35 -3.81 -0.77
N 1.27 -0.27 1.20
C 0.72 -2.38 1.15
N 1.72 -0.12 -2.17
O -0.77 2.36 -1.94
N 1.90 0.09 -4.26
C -2.05 -0.27 1.09
H 2.00 -0.39 -1.22
H -2.29 -1.11 0.45
O -0.77 0.39 -0.82
C -1.33 3.14 1.01
F -2.42 3.23 1.81
C 0.29 -1.13 1.55
H -2.96 0.03 1.62
C -0.36 1.25 -1.77
C -1.00 -0.66 2.14
H -1.56 3.59 0.05
C 0.70 0.64 -2.60
C -1.70 0.89 0.17
N 0.80 0.78 -3.91
H 0.19 -3.31 1.28
H -1.42 -1.46 2.74
C 1.97 -2.17 0.55
O -0.91 1.84 0.93
N -2.87 1.36 -0.46
H -0.82 0.18 2.81
N 2.47 -0.44 -3.22
H 3.69 -2.66 -0.60
H 1.25 0.73 1.30
H 3.34 -3.81 0.69
SMILES: Cc1cc(CC[C@](N)(OC(=O)c2nnn[nH]2)OC(F)F)[nH]n1